(CdTe)3 clusters (±0.05 eV), computed:

isomer,shape,neighbours per atom,relative energy (eV)
A,flat,2.0,0.0
B,flattened,1.7,1.5
C,flat,2.0,1.6
D,compact,2.0,1.7
E,flat,1.7,2.3
F,flattened,2.0,2.7

Isomer A (Å):
6
Cd3Te3
Te     -1.670      1.989     -1.864
Cd      0.005     -2.421     -0.505
Cd     -0.616      0.730      0.201
Cd     -1.314     -0.457     -2.785
Te     -0.673     -3.007     -2.986
Te      0.427     -1.130      1.756

Neighbours:
Cd: 3 with 2 Te
Te: 3 with 2 Cd

Isomer B (Å):
6
Cd3Te3
Cd     -1.111     -1.143      1.459
Cd     -0.143     -1.711     -0.935
Cd      2.443     -1.927      0.766
Te     -0.052     -0.335      3.775
Te      1.819     -2.319      3.317
Te      2.354     -1.852     -1.883

Neighbours:
Cd: 2 with 1 Te, 1 with 2 Te
Te: 2 with 1 Cd and 1 Te, 1 with 2 Cd

Isomer C (Å):
Te -3.419 -1.401 -0.015
Cd -0.855 -1.189 -0.592
Te -2.718 -2.846 2.261
Te 1.632 -1.764 0.090
Cd -0.070 -2.771 1.888
Cd 1.202 -4.127 4.082

Neighbours:
Cd: 1 with 2 Te, 1 with 1 Cd and 2 Te, 1 with 1 Cd
Te: 2 with 1 Cd and 1 Te, 1 with 2 Cd

CaO2H2 clusters by size (errors not measured):

{"units": "2", "shape": "flat", "neighbours per atom": "2.0", "binding energy per unit, from single units (kcal/mol)": "31.4"}
{"units": "3", "shape": "compact", "neighbours per atom": "2.4", "binding energy per unit, from single units (kcal/mol)": "43.6"}

Li2O clusters by size (errors not measured):

| units | shape | neighbours per atom | binding energy per unit, from single units (kcal/mol) |
| --- | --- | --- | --- |
| 2 | flat | 2.0 | 32.2 |
| 3 | flattened | 2.9 | 43.5 |
| 4 | long | 3.0 | 53.1 |
| 5 | compact | 3.1 | 60.1 |